Calculated proton affinities (isolated molecules, 298.15 K, machine-learned potential, ±0.5 kcal/mol)

COC(CN)=NCC#N

| ion formed | atom | proton affinity (kcal/mol) |
| --- | --- | --- |
| COC(CN)=[NH+]CC#N | N | 224.9 |
| COC(C[NH3+])=NCC#N | N | 218.6 |
| COC(CN)=NCC#[NH+] | N | 196.1 |

C=CC=CCSC

| ion formed | atom | proton affinity (kcal/mol) |
| --- | --- | --- |
| C=CC=CC[SH+]C | S | 203.0 |